A distorted molecule: computed positions (Å), displacements from the relaxed shape (Å), forces (kcal/mol/Å, ±0.2) and work on the way back, half of force times distance (kcal/mol); atoms in the order of the SMILES, hydrogens last

# C=C[C@H](S/C=C\O)C(C)(C)C

atom	x (Å)	y (Å)	z (Å)	dx (Å)	dy (Å)	dz (Å)	Fx (kcal/mol/Å)	Fy (kcal/mol/Å)	Fz (kcal/mol/Å)	work (kcal/mol)
C1	0.906	2.474	-0.800	-0.027	-0.012	-0.008	41.6	8.3	2.3	0.6
C2	-0.100	1.674	-0.538	-0.004	0.001	0.013	-13.0	-26.5	-0.5	0.0
C3	0.111	0.223	-0.124	0.047	-0.026	0.006	-66.4	23.2	-12.9	1.9
S4	-0.456	-0.829	-1.548	0.024	-0.007	-0.016	-7.8	0.6	13.9	0.2
C5	0.814	-0.483	-2.679	0.014	0.004	0.006	-9.0	9.0	-2.1	0.1
C6	1.784	-1.383	-2.825	-0.009	-0.012	0.031	30.3	24.4	-40.5	0.9
O7	1.922	-2.516	-2.165	-0.011	0.008	0.011	22.9	-17.3	-5.1	0.2
C8	-0.691	-0.147	1.158	-0.004	-0.012	-0.007	31.3	10.9	4.6	0.1
C9	-0.230	0.838	2.261	-0.003	0.025	-0.011	1.2	-33.3	33.9	0.6
C10	-2.191	-0.028	0.996	0.012	-0.002	-0.007	2.5	12.9	-50.4	-0.2
C11	-0.295	-1.554	1.613	0.025	0.010	0.048	-57.5	-8.7	-75.4	2.6
H12	0.763	3.495	-1.098	-0.019	-0.009	0.020	-1.6	5.7	-4.1	0.1
H13	1.950	2.136	-0.680	-0.003	-0.010	-0.013	-14.6	5.2	-1.5	0.0
H14	-1.103	2.050	-0.734	0.007	0.024	-0.033	0.4	-8.3	6.3	0.2
H15	1.133	0.040	-0.013	0.007	0.004	-0.029	37.4	-7.6	8.2	0.0
H16	0.749	0.433	-3.259	-0.021	0.016	0.014	6.1	-6.6	0.7	0.1
H17	2.590	-1.213	-3.574	0.009	0.004	0.006	-15.3	-5.6	16.5	0.0
H18	1.175	-2.594	-1.590	0.001	-0.015	-0.016	-23.0	-3.2	18.9	0.1
H19	0.863	0.812	2.446	0.008	0.048	0.043	-11.3	-6.2	-5.2	0.3
H20	-0.449	1.853	2.034	0.042	0.007	-0.016	-11.5	18.2	-3.3	0.2
H21	-0.731	0.522	3.242	-0.035	-0.012	0.025	13.8	14.6	-28.8	0.7
H22	-2.637	-0.298	1.906	0.053	-0.003	-0.034	-19.1	-5.1	28.4	1.0
H23	-2.489	1.007	0.702	0.019	0.017	-0.049	3.7	-16.7	9.7	0.3
H24	-2.584	-0.698	0.197	-0.010	-0.003	-0.029	7.2	7.6	12.7	0.2
H25	-0.769	-1.759	2.519	0.002	0.047	-0.010	-12.3	-11.7	36.3	0.5
H26	-0.681	-2.303	0.826	-0.008	-0.013	-0.009	13.1	21.7	28.9	0.3
H27	0.731	-1.652	1.650	-0.030	0.020	-0.012	50.9	-5.5	8.4	0.9

Sum of the work: 11.9 kcal/mol. Energy above the relaxed shape: 11.9 kcal/mol